# Computed geometry (gas phase, Å, at the energy minimum)

## O=C(Nc1ncccn1)[C@H]1CC[C@@H]2CCOC[C@H]2C1, C14H19N3O2

Rotational constants (GHz): 0.644, 0.219, 0.179

38
O=C(Nc1ncccn1)[C@H]1CC[C@@H]2CCOC[C@H]2C1 C14H19N3O2
O -0.2175 0.7426 3.5292
C -0.5218 0.9787 2.3782
N -1.7483 1.6050 2.1598
C -2.3961 2.0979 1.0446
N -1.8387 1.9963 -0.1603
C -2.5460 2.5052 -1.1717
C -3.7823 3.1011 -0.9999
C -4.2601 3.1474 0.3041
N -3.5832 2.6543 1.3337
C 0.3319 0.5740 1.2044
C 1.7693 0.3117 1.6421
C 2.6161 -0.1390 0.4560
C 2.0210 -1.3709 -0.2117
C 2.8187 -1.8558 -1.4149
C 2.1209 -3.0380 -2.0657
O 0.7921 -2.7204 -2.4424
C 0.0147 -2.3416 -1.3221
C 0.5772 -1.1083 -0.6364
C -0.2707 -0.6784 0.5514
H -2.2551 1.7691 3.0170
H -2.0931 2.4238 -2.1513
H -4.3420 3.5048 -1.8281
H -5.2178 3.5953 0.5356
H 0.3056 1.3727 0.4632
H 2.1880 1.2106 2.0958
H 1.7709 -0.4574 2.4162
H 3.6368 -0.3491 0.7828
H 2.6798 0.6676 -0.2823
H 1.9975 -2.1816 0.5306
H 2.9074 -1.0465 -2.1447
H 3.8294 -2.1448 -1.1165
H 2.1082 -3.8888 -1.3710
H 2.6263 -3.3489 -2.9775
H -0.0305 -3.1726 -0.6029
H -0.9920 -2.1582 -1.6957
H 0.5811 -0.2949 -1.3724
H -1.2942 -0.4796 0.2295
H -0.3036 -1.4834 1.2933

## O=C(Nc1ncccn1)[C@H]1CCCSC1, C10H13N3OS

Rotational constants (GHz): 1.059, 0.311, 0.264

28
O=C(Nc1ncccn1)[C@H]1CCCSC1 C10H13N3OS
O -0.9614 0.9100 2.7749
C -0.7076 0.3338 1.7365
N -1.6970 -0.4860 1.2006
C -1.7540 -1.3478 0.1223
N -0.7044 -1.4877 -0.6839
C -0.8596 -2.3467 -1.6939
C -2.0302 -3.0522 -1.9072
C -3.0563 -2.8191 -0.9998
N -2.9358 -1.9747 0.0171
C 0.5970 0.5172 1.0014
C 0.3654 1.4638 -0.1855
C 1.6231 1.6531 -1.0253
C 2.7712 2.2465 -0.2237
S 3.2631 1.1921 1.1579
C 1.6471 1.0751 1.9541
H -2.5417 -0.4855 1.7530
H -0.0057 -2.4631 -2.3485
H -2.1403 -3.7415 -2.7287
H -4.0088 -3.3255 -1.0870
H 0.9272 -0.4434 0.6100
H -0.4340 1.0712 -0.8131
H 0.0331 2.4310 0.2044
H 1.3964 2.3149 -1.8647
H 1.9308 0.6901 -1.4379
H 2.4973 3.2298 0.1645
H 3.6618 2.3656 -0.8389
H 1.3464 2.0545 2.3244
H 1.7768 0.4243 2.8171

## O=C(Nc1ncccn1)Nc1nccnn1, C8H7N7O

Rotational constants (GHz): 1.395, 0.276, 0.230

23
O=C(Nc1ncccn1)Nc1nccnn1 C8H7N7O
O 0.5514 2.1759 1.6509
C 0.3143 1.1131 1.1352
N 0.2190 -0.0283 1.9445
C -0.0308 -1.3547 1.6816
N -0.2365 -1.7529 0.4262
C -0.4718 -3.0561 0.2521
C -0.5017 -3.9512 1.3040
C -0.2725 -3.4191 2.5687
N -0.0368 -2.1303 2.7757
N 0.1170 0.8678 -0.2015
C 0.1516 1.7790 -1.2351
N 0.3825 3.0713 -1.0031
C 0.3821 3.8218 -2.0929
C 0.1579 3.2756 -3.3511
N -0.0638 1.9724 -3.5033
N -0.0697 1.2033 -2.4297
H 0.3651 0.1816 2.9185
H -0.6385 -3.3734 -0.7684
H -0.6927 -5.0013 1.1543
H -0.2777 -4.0475 3.4498
H -0.0680 -0.0981 -0.4651
H 0.5646 4.8802 -1.9601
H 0.1547 3.8709 -4.2513

## O=C(Nc1ncccn1)c1ccnc2nnccc12, C12H8N6O

Rotational constants (GHz): 0.577, 0.339, 0.277

27
O=C(Nc1ncccn1)c1ccnc2nnccc12 C12H8N6O
O 1.6944 -0.8145 -2.8633
C 0.9651 -0.5333 -1.9360
N -0.0810 0.3472 -2.1295
C -1.2103 0.5986 -1.3607
N -1.9522 1.6128 -1.8134
C -3.0466 1.8827 -1.1056
C -3.3913 1.1734 0.0367
C -2.5425 0.1395 0.3966
N -1.4498 -0.1694 -0.3040
C 1.2177 -1.0868 -0.5699
C 1.3371 -2.4374 -0.4182
C 1.6061 -2.9673 0.8694
N 1.7779 -2.2453 1.9471
C 1.7067 -0.8932 1.7997
N 1.9197 -0.1955 2.9530
N 1.8901 1.1036 2.9378
C 1.6567 1.7659 1.7740
C 1.4245 1.1427 0.5780
C 1.4349 -0.2610 0.5681
H -0.0832 0.7904 -3.0361
H -3.6597 2.6965 -1.4691
H -4.2759 1.4080 0.6065
H -2.7374 -0.4748 1.2656
H 1.2128 -3.0987 -1.2635
H 1.6754 -4.0409 0.9943
H 1.6665 2.8421 1.8636
H 1.2441 1.7150 -0.3212

## O=C(Nc1nccnc1C(=O)O)c1ccncn1, C10H7N5O3

Rotational constants (GHz): 0.876, 0.254, 0.197

25
O=C(Nc1nccnc1C(=O)O)c1ccncn1 C10H7N5O3
O -1.3856 1.6280 1.1658
C -1.1495 0.7578 0.3627
N 0.0551 0.1221 0.1525
C 1.2477 0.3393 0.8037
N 1.3203 1.2570 1.7668
C 2.4971 1.4223 2.3607
C 3.6245 0.6873 2.0171
N 3.5575 -0.2292 1.0561
C 2.3905 -0.4135 0.4462
C 2.3957 -1.4635 -0.6220
O 1.4235 -1.7606 -1.2714
O 3.5753 -2.0496 -0.7972
C -2.2266 0.2413 -0.5601
C -3.5031 0.7756 -0.4828
C -4.4392 0.2524 -1.3623
N -4.1420 -0.7108 -2.2385
C -2.8834 -1.1466 -2.2213
N -1.9046 -0.7202 -1.4250
H 0.0640 -0.5930 -0.5742
H 2.5415 2.1706 3.1406
H 4.5748 0.8316 2.5095
H 4.1847 -1.6365 -0.1594
H -3.7317 1.5535 0.2285
H -5.4596 0.6113 -1.3708
H -2.6272 -1.9264 -2.9249

## O=C(Nc1nccnc1Cc1cncnc1)[C@H]1C[C@H]2CC[C@H]2N1, C16H18N6O

Rotational constants (GHz): 0.411, 0.236, 0.187

41
O=C(Nc1nccnc1Cc1cncnc1)[C@H]1C[C@H]2CC[C@H]2N1 C16H18N6O
O -0.1100 2.0265 1.3645
C -0.5059 1.5759 0.3052
N -1.3865 0.5441 0.1666
C -2.1825 -0.0423 1.1581
N -3.4445 -0.2271 0.7818
C -4.2725 -0.7761 1.6679
C -3.8407 -1.1296 2.9344
N -2.5629 -1.0038 3.2916
C -1.7062 -0.4807 2.4119
C -0.2634 -0.4690 2.8344
C 0.6652 -1.1413 1.8596
C 0.3704 -2.3592 1.2544
N 1.2077 -2.9765 0.4195
C 2.3647 -2.3547 0.1939
N 2.7637 -1.1925 0.7078
C 1.9029 -0.5974 1.5370
C -0.0523 2.1776 -1.0228
C 1.4941 2.0997 -1.1848
C 1.7601 1.4859 -2.5689
C 2.3520 0.0604 -2.5303
C 0.9106 -0.4861 -2.3933
C 0.3916 0.8670 -2.9341
N -0.6696 1.5302 -2.1902
H -1.7346 0.4558 -0.7837
H -5.2955 -0.9316 1.3538
H -4.5182 -1.5479 3.6656
H -0.2294 -0.9890 3.7917
H 0.0681 0.5565 2.9845
H -0.5748 -2.8560 1.4444
H 3.0510 -2.8444 -0.4842
H 2.2050 0.3556 1.9561
H -0.3758 3.2174 -0.9658
H 1.9243 1.4867 -0.3937
H 1.9341 3.0890 -1.0933
H 2.2023 2.2011 -3.2598
H 2.7917 -0.2113 -3.4886
H 3.0530 -0.1642 -1.7300
H 0.6444 -1.3845 -2.9450
H 0.6268 -0.6217 -1.3494
H 0.1550 0.8316 -3.9953
H -1.1135 2.2260 -2.7716